Relaxed molecules, computed positions (pm). Atoms in the order of the SMILES, hydrogens last

{"atoms": ["C", "C", "C", "O", "C", "C", "C", "C", "O", "C", "C", "C", "H", "H", "H", "H", "H", "H", "H", "H", "H", "H", "H", "H", "H", "H"],
 "positions": [[159.9, -257.9, -4.3], [50.1, -183.2, -16.9], [49.4, -40.6, 29.2], [12.8, 41.2, -81.3], [-1.0, 173.2, -55.4], [17.5, 235.7, 61.3], [-1.5, 382.0, 72.9], [95.3, 478.0, 18.4], [-29.2, 453.3, -47.5], [-79.1, -232.0, -70.8], [-179.2, -293.5, 24.2], [-111.4, -377.8, -80.4], [250.7, -216.7, 37.8], [162.0, -361.3, -35.5], [147.6, -10.6, 66.4], [-24.4, -27.1, 109.1], [-30.3, 227.9, -143.8], [45.7, 183.1, 151.3], [-60.9, 415.2, 157.3], [182.1, 439.4, -33.3], [104.5, 576.5, 62.5], [-121.8, -168.3, -147.1], [-283.5, -269.2, 11.1], [-147.2, -307.4, 126.3], [-37.7, -448.9, -46.3], [-170.0, -410.3, -165.0]]}

SMILES: C=C(CO/C=C/[C@H]1CO1)C1CC1

{"atoms": ["C", "O", "C", "C", "C", "S", "C", "O", "H", "H", "H", "H", "H", "H", "H", "H", "H", "H"],
 "positions": [[-253.9, -5.7, 48.8], [-120.7, 37.0, 27.3], [-28.8, -55.1, 76.2], [4.8, -175.5, -6.3], [102.5, -60.9, 5.7], [128.2, 38.3, -140.5], [152.7, 193.2, -53.4], [260.4, -1.5, -194.5], [-274.8, -16.0, 155.7], [-318.8, 70.3, 6.6], [-272.5, -101.4, -0.4], [-28.3, -65.4, 184.2], [-45.9, -184.1, -101.4], [28.5, -268.4, 43.3], [193.6, -73.5, 62.6], [178.4, 267.8, -128.2], [59.9, 219.7, -2.9], [234.8, 181.2, 17.2]]}

SMILES: CO[C@H]1C[C@H]1[S@@](C)=O

{"atoms": ["C", "C", "S", "C", "C", "C", "N", "H", "H", "H", "H", "H", "H", "H"],
 "positions": [[-123.3, 106.2, 93.0], [-21.8, -2.6, 108.0], [-39.5, -128.1, 209.2], [99.8, 8.1, 18.7], [93.3, -92.3, -97.2], [-21.0, -66.5, -184.8], [-112.4, -42.2, -251.3], [-157.8, 109.1, -10.7], [-76.5, 202.7, 113.4], [-207.8, 91.4, 159.4], [108.7, 109.1, -21.3], [188.8, -14.6, 77.1], [184.4, -86.8, -156.7], [84.9, -193.4, -57.2]]}

SMILES: CC(=S)CCC#N

{"atoms": ["C", "C", "C", "C", "C", "N", "C", "C", "C", "H", "H", "H", "H", "H", "H", "H", "H", "H", "H", "H", "H", "H"],
 "positions": [[76.9, 67.2, 187.6], [16.9, 135.4, 90.6], [-75.1, 76.1, -13.3], [-215.1, 131.6, -4.5], [-264.1, 200.5, 98.3], [-85.5, -68.2, -13.1], [19.7, -148.9, -54.7], [133.9, -110.3, -112.9], [235.5, -207.9, -163.8], [141.4, 116.6, 258.9], [64.7, -39.8, 197.0], [32.8, 242.4, 82.4], [-35.7, 103.9, -111.6], [-278.6, 107.8, -89.0], [-366.6, 234.8, 98.2], [-203.4, 224.4, 184.6], [-140.8, -105.4, 62.2], [0.0, -254.7, -40.9], [155.8, -4.9, -124.4], [249.2, -199.2, -271.6], [205.2, -310.3, -142.3], [333.0, -191.4, -117.7]]}

SMILES: C=CC(C=C)N/C=C/C

{"atoms": ["C", "C", "C", "C", "O", "C", "O", "O", "H", "H", "H", "H", "H", "H"],
 "positions": [[12.3, 291.9, -131.2], [-2.4, 169.5, -53.5], [-14.0, 67.6, 9.7], [-29.9, -53.1, 89.2], [-88.1, -159.9, 16.0], [-4.2, -270.5, 40.9], [66.6, -237.7, 158.0], [99.2, -99.8, 126.2], [115.3, 326.7, -127.6], [-51.9, 370.3, -91.5], [-14.5, 274.6, -235.1], [-89.7, -35.5, 178.8], [64.4, -285.2, -42.6], [-63.2, -359.2, 62.7]]}

SMILES: CC#C[C@H]1OCOO1

{"atoms": ["C", "C", "C", "C", "C", "C", "C", "C", "C", "Br", "H", "H", "H", "H", "H", "H", "H", "H", "H", "H", "H"],
 "positions": [[-239.3, -267.0, -143.7], [-176.1, -197.1, -48.1], [-198.7, -224.8, 97.6], [-83.1, -91.6, -85.7], [-13.5, -14.7, 0.5], [77.4, 88.6, -42.8], [148.4, 166.8, 41.1], [238.6, 268.8, -6.5], [314.1, 350.8, 67.7], [317.1, 348.6, 255.9], [-309.0, -345.9, -118.9], [-222.2, -246.2, -248.3], [-236.0, -136.2, 148.9], [-105.8, -254.1, 146.6], [-271.0, -305.0, 110.5], [-70.1, -75.0, -192.2], [-24.7, -29.0, 107.4], [88.5, 102.7, -149.9], [138.5, 153.8, 148.2], [246.9, 281.1, -114.0], [379.6, 425.1, 25.6]]}

SMILES: C=C(C)/C=C/C=C/C=C\Br

{"atoms": ["C", "C", "O", "N", "C", "C", "C", "O", "O", "C", "F", "F", "H", "H", "H", "H", "H", "H", "H", "H", "H"],
 "positions": [[-165.8, -275.2, -39.4], [-54.9, -174.3, -33.7], [25.7, -162.1, -126.0], [-47.1, -97.1, 76.2], [56.8, 3.1, 88.4], [37.6, 122.4, -7.7], [156.4, 147.2, -100.3], [207.9, 255.3, -111.1], [197.0, 41.8, -170.2], [4.0, 248.6, 68.5], [94.7, 270.3, 166.7], [-116.6, 230.9, 130.4], [-230.1, -251.3, -123.9], [-122.4, -373.2, -57.3], [-225.1, -277.9, 51.6], [-117.4, -104.8, 147.3], [56.8, 38.5, 191.0], [152.9, -44.7, 69.9], [-47.9, 101.1, -72.4], [138.8, -35.9, -154.0], [-1.1, 337.2, 6.1]]}

SMILES: CC(=O)NC[C@H](C(=O)O)C(F)F

{"atoms": ["C", "C", "C", "O", "C", "C", "O", "C", "C", "O", "O", "C", "H", "H", "H", "H", "H", "H", "H", "H", "H", "H", "H", "H"],
 "positions": [[-198.7, -18.7, 49.9], [-141.3, -41.5, 168.0], [5.0, -69.8, 187.7], [80.9, -54.2, 69.7], [108.2, 75.1, 38.3], [161.3, 111.2, -78.1], [187.9, 15.8, -174.3], [240.8, 60.8, -291.0], [265.2, -53.6, -384.3], [264.2, 176.4, -313.4], [-202.5, -44.2, 289.2], [-342.5, -23.1, 288.7], [-137.1, -20.2, -38.5], [-304.1, 0.9, 39.0], [43.2, -5.3, 267.2], [18.0, -173.1, 219.4], [86.1, 150.3, 112.9], [185.6, 213.2, -102.2], [338.8, -120.9, -340.5], [173.2, -109.9, -398.4], [301.3, -15.4, -479.1], [-374.3, -28.9, 392.1], [-392.9, -100.0, 229.9], [-366.6, 75.0, 247.8]]}

SMILES: C=C(CO/C=C\OC(C)=O)OC